# Bond lengths and angles (calculated, gas phase, atoms numbered as in the SMILES, hydrogens last)

## O=C(OC1CCCC1)[C@H]1COc2ccccc21

{"bond": "O1=C2", "length_angstrom": 1.204}
{"bond": "C2-O3", "length_angstrom": 1.339}
{"bond": "O3-C4", "length_angstrom": 1.451}
{"bond": "C4-C5", "length_angstrom": 1.521}
{"bond": "C5-C6", "length_angstrom": 1.543}
{"bond": "C6-C7", "length_angstrom": 1.548}
{"bond": "C7-C8", "length_angstrom": 1.533}
{"bond": "C2-C9", "length_angstrom": 1.516}
{"bond": "C9-C10", "length_angstrom": 1.535}
{"bond": "C10-O11", "length_angstrom": 1.444}
{"bond": "O11-C12", "length_angstrom": 1.357}
{"bond": "C12:C13", "length_angstrom": 1.385}
{"bond": "C13:C14", "length_angstrom": 1.393}
{"bond": "C14:C15", "length_angstrom": 1.394}
{"bond": "C15:C16", "length_angstrom": 1.395}
{"bond": "C16:C17", "length_angstrom": 1.385}
{"bond": "C8-C4", "length_angstrom": 1.515}
{"bond": "C17-C9", "length_angstrom": 1.511}
{"bond": "C17:C12", "length_angstrom": 1.388}

{"angle": "O1-C2-O3", "value_degrees": 124.7}
{"angle": "O1-C2-C9", "value_degrees": 125.3}
{"angle": "O3-C2-C9", "value_degrees": 110.0}
{"angle": "C2-O3-C4", "value_degrees": 116.0}
{"angle": "O3-C4-C5", "value_degrees": 109.7}
{"angle": "O3-C4-C8", "value_degrees": 105.8}
{"angle": "C5-C4-C8", "value_degrees": 103.7}
{"angle": "C4-C5-C6", "value_degrees": 105.0}
{"angle": "C5-C6-C7", "value_degrees": 106.0}
{"angle": "C6-C7-C8", "value_degrees": 105.2}
{"angle": "C7-C8-C4", "value_degrees": 103.7}
{"angle": "C2-C9-C10", "value_degrees": 112.9}
{"angle": "C2-C9-C17", "value_degrees": 109.6}
{"angle": "C10-C9-C17", "value_degrees": 101.5}

## FC(F)(F)Oc1ccc(C2CCC2)[nH]1

{"bond": "F1-C2", "length_angstrom": 1.319}
{"bond": "C2-F3", "length_angstrom": 1.333}
{"bond": "C2-F4", "length_angstrom": 1.328}
{"bond": "C2-O5", "length_angstrom": 1.354}
{"bond": "O5-C6", "length_angstrom": 1.378}
{"bond": "C6:C7", "length_angstrom": 1.364}
{"bond": "C7:C8", "length_angstrom": 1.426}
{"bond": "C8:C9", "length_angstrom": 1.375}
{"bond": "C9-C10", "length_angstrom": 1.480}
{"bond": "C10-C11", "length_angstrom": 1.551}
{"bond": "C11-C12", "length_angstrom": 1.543}
{"bond": "C12-C13", "length_angstrom": 1.543}
{"bond": "C9:N14", "length_angstrom": 1.376}
{"bond": "N14:C6", "length_angstrom": 1.364}
{"bond": "C13-C10", "length_angstrom": 1.552}

{"angle": "F1-C2-F3", "value_degrees": 108.6}
{"angle": "F1-C2-F4", "value_degrees": 108.7}
{"angle": "F1-C2-O5", "value_degrees": 107.4}
{"angle": "F3-C2-F4", "value_degrees": 107.4}
{"angle": "F3-C2-O5", "value_degrees": 112.1}
{"angle": "F4-C2-O5", "value_degrees": 112.5}
{"angle": "C2-O5-C6", "value_degrees": 115.4}
{"angle": "O5-C6-C7", "value_degrees": 131.2}
{"angle": "O5-C6-N14", "value_degrees": 119.0}
{"angle": "C7-C6-N14", "value_degrees": 109.8}
{"angle": "C6-C7-C8", "value_degrees": 105.7}
{"angle": "C7-C8-C9", "value_degrees": 108.5}
{"angle": "C8-C9-C10", "value_degrees": 131.0}
{"angle": "C8-C9-N14", "value_degrees": 107.0}